Computed proton affinities (isolated molecules, 298.15 K, machine-learned potential, ±0.6 kcal/mol)

CCc1cccc2cc(C#N)[nH]c12:

| ion formed | atom | proton affinity (kcal/mol) |
| --- | --- | --- |
| CCc1cccc2cc(C#[NH+])[nH]c12 | N | 197.2 |

CCc1cccc2cc(C(C)=O)[nH]c12:

| ion formed | atom | proton affinity (kcal/mol) |
| --- | --- | --- |
| CCc1cccc2cc(C(C)=[OH+])[nH]c12 | O | 214.4 |

CCc1cccc2cc(CN)[nH]c12:

| ion formed | atom | proton affinity (kcal/mol) |
| --- | --- | --- |
| CCc1cccc2cc(C[NH3+])[nH]c12 | N | 217.5 |

CCc1cccc2cc(SC)[nH]c12:

| ion formed | atom | proton affinity (kcal/mol) |
| --- | --- | --- |
| CCc1cccc2cc([SH+]C)[nH]c12 | S | 198.5 |

CN(C)c1cc2cccc(-c3ccccc3)c2[nH]1:

| ion formed | atom | proton affinity (kcal/mol) |
| --- | --- | --- |
| C[NH+](C)c1cc2cccc(-c3ccccc3)c2[nH]1 | N | 219.8 |

CN(C)c1cc2cccc(CN)c2[nH]1:

| ion formed | atom | proton affinity (kcal/mol) |
| --- | --- | --- |
| C[NH+](C)c1cc2cccc(CN)c2[nH]1 | N | 223.4 |
| CN(C)c1cc2cccc(C[NH3+])c2[nH]1 | N | 222.3 |

CN(C)c1cc2cccc(CO)c2[nH]1:

| ion formed | atom | proton affinity (kcal/mol) |
| --- | --- | --- |
| C[NH+](C)c1cc2cccc(CO)c2[nH]1 | N | 220.6 |

CN(C)c1cc2cccc(N(C)C)c2[nH]1:

| ion formed | atom | proton affinity (kcal/mol) |
| --- | --- | --- |
| CN(C)c1cc2cccc([NH+](C)C)c2[nH]1 | N | 227.4 |
| CN(C)c1cccc2cc([NH+](C)C)[nH]c12 | N | 220.1 |